Electron affinities of radicals (calculated, gas phase, 298.15 K, ±0.02 eV)

radical	anion	electron affinity (eV)
C=C(C)[C]1C(=O)OCC1CC(C)=O	C=C(C)[C-]1C(=O)OCC1CC(C)=O	2.036
[CH2]C(=O)CC1COC(=O)C1C(=C)C	C=C(C)C1C(=O)OCC1CC([CH2-])=O	2.368
C=C(C)C1C(=O)OCC1[CH]C(C)=O	C=C(C)C1C(=O)OCC1[CH-]C(C)=O	2.459
COC([O])(Cc1ccco1)C1CO1	COC([O-])(Cc1ccco1)C1CO1	2.874
[O]P(=O)(O)CCCCc1ccccc1	O=P([O-])(O)CCCCc1ccccc1	4.388